## Reaction enthalpies from bond strengths (calculated, gas phase, 298.15 K, bond dissociation enthalpies in kJ/mol, from a machine-learned potential, ±2 kJ/mol)

COC(=O)CNCBr + Br (hydrogen bromide) → BrBr (bromine) + CNCC(=O)OC; broken Br-C in COC(=O)CNCBr 287, Br-H in Br (hydrogen bromide) 365; formed Br-Br in BrBr (bromine) 192, C-H in CNCC(=O)OC 389; ΔH 652 - 581 = 71 kJ/mol

CC(N)C(=O)NCC=O + Br (hydrogen bromide) → CBr (bromomethane) + NCC(=O)NCC=O; broken C-C in CC(N)C(=O)NCC=O 324, Br-H in Br (hydrogen bromide) 365; formed C-Br in CBr (bromomethane) 294, C-H in NCC(=O)NCC=O 362; ΔH 689 - 656 = 33 kJ/mol